**Reaction thermochemistry (computed, isolated molecules, 298.15 K, machine-learned potential, ±0.8 kcal/mol)**

reaction	reaction enthalpy (kcal/mol)	ΔG (kcal/mol)	log10 K
CC(=O)OCOC(=O)c1cccc(Cl)c1 + water, O = CC(=O)OCO + O=C(O)c1cccc(Cl)c1	-1.4	-3.2	2.3
CC(=O)OCOC(=O)c1cccc(Cl)c1 + chlorine, ClCl = CC(=O)OCOC(=O)c1ccc(Cl)c(Cl)c1 + hydrogen chloride, Cl	-27.1	-26.5	19.4
CC(=O)OCOC(=O)c1cccc(Cl)c1 + chlorine, ClCl = CC(=O)OC(Cl)OC(=O)c1cccc(Cl)c1 + hydrogen chloride, Cl	-27.6	-26.8	19.6
CC(=O)OCOC(=O)c1cccc(Cl)c1 + nitric acid, O[N+](=O)[O-] = CC(=O)OCOC(=O)c1ccc([N+](=O)[O-])c(Cl)c1 + water, O	-22.2	-20.7	15.2
CC(=O)OCOC(=O)c1cccc(Cl)c1 + chlorine, ClCl = CC(=O)OCOC(=O)c1cccc(Cl)c1Cl + hydrogen chloride, Cl	-21.8	-21.0	15.4
CC(=O)OCOC(=O)c1cccc(Cl)c1 + chlorine, ClCl = O=C(CCl)OCOC(=O)c1cccc(Cl)c1 + hydrogen chloride, Cl	-22.6	-21.5	15.8
CC(=O)OCOC(=O)c1cccc(Cl)c1 + water, O = acetic acid, CC(=O)O + O=C(OCO)c1cccc(Cl)c1	-1.5	-3.1	2.3
CC(=O)OCOC(=O)c1cccc(Cl)c1 + methane, C = CC(=O)OCOC=O + Cc1cccc(Cl)c1	9.8	6.0	-4.4
CCc1ncccc1C1CC1 + hydrogen, [H][H] = CCc1ncccc1C(C)C	-36.3	-28.0	20.5
CCc1ncccc1C1CC1 + hydrogen, [H][H] = CCCc1cccnc1CC	-36.2	-28.4	20.8
CCc1ncccc1C1CC1 + chlorine, ClCl = ClCCc1ncccc1C1CC1 + hydrogen chloride, Cl	-29.7	-28.8	21.1
CCc1ncccc1C1CC1 + chlorine, ClCl = CCc1ncccc1C1CC1Cl + hydrogen chloride, Cl	-28.6	-28.0	20.5
CCc1ncccc1C1CC1 + nitric acid, O[N+](=O)[O-] = CCc1ncc([N+](=O)[O-])cc1C1CC1 + water, O	-29.6	-28.3	20.7
CCc1ncccc1C1CC1 + chlorine, ClCl = CCc1ncc(Cl)cc1C1CC1 + hydrogen chloride, Cl	-28.9	-28.5	20.9
CCc1ncccc1C1CC1 + nitric acid, O[N+](=O)[O-] = CCc1nccc([N+](=O)[O-])c1C1CC1 + water, O	-26.1	-24.3	17.8
CCc1ncccc1C1CC1 + methane, C = ethane, CC + Cc1ncccc1C1CC1	2.2	1.2	-0.9
CC(C)C1COCO1 + methane, C = CC1COCO1 + propane, CCC	4.5	2.6	-1.9
CC(C)C1COCO1 + chlorine, ClCl = CC(C)C1OCOC1Cl + hydrogen chloride, Cl	-33.0	-32.1	23.6
CC(C)C1COCO1 + chlorine, ClCl = CC(CCl)C1COCO1 + hydrogen chloride, Cl	-28.4	-27.6	20.3
O=C(CO)OCc1ccccc1 + methane, C = COC(=O)CO + toluene, Cc1ccccc1	4.1	0.9	-0.6
O=C(CO)OCc1ccccc1 + chlorine, ClCl = O=C(OCc1ccccc1)C(O)Cl + hydrogen chloride, Cl	-30.1	-28.9	21.2
O=C(CO)OCc1ccccc1 = O=CC(=O)OCc1ccccc1 + hydrogen, [H][H]	26.1	17.2	-12.6
O=C(CO)OCc1ccccc1 + methane, C = ethanol, CCO + O=COCc1ccccc1	9.7	7.6	-5.5
O=C(CO)OCc1ccccc1 + nitric acid, O[N+](=O)[O-] = O=C(CO)OCc1cccc([N+](=O)[O-])c1 + water, O	-29.9	-28.3	20.8
O=C(CO)OCc1ccccc1 + nitric acid, O[N+](=O)[O-] = O=C(CO)OCc1ccc([N+](=O)[O-])cc1 + water, O	-29.8	-28.3	20.7
O=C(CO)OCc1ccccc1 + chlorine, ClCl = O=C(CO)OC(Cl)c1ccccc1 + hydrogen chloride, Cl	-28.5	-28.2	20.7
O=C(CO)OCc1ccccc1 + chlorine, ClCl = O=C(CO)OCc1cccc(Cl)c1 + hydrogen chloride, Cl	-29.1	-28.5	20.9